Calculated bonds broken and formed (isolated molecules, 298.15 K, bond dissociation enthalpies in kJ/mol, ±2 kJ/mol):

O=C(OCC(F)(F)F)c1cccc(Cl)c1 + methane (C) → Cc1cccc(Cl)c1 + O=COCC(F)(F)F: ΔH 40 kJ/mol
  broken: C-C in O=C(OCC(F)(F)F)c1cccc(Cl)c1 455, C-H in methane (C) 438
  formed: C-C in Cc1cccc(Cl)c1 433, C-H in O=COCC(F)(F)F 420

O=NCCB(O)O + water (O) → O=NCO + CB(O)O: ΔH 36 kJ/mol
  broken: C-C in O=NCCB(O)O 240, O-H in water (O) 496
  formed: C-O in O=NCO 287, C-H in CB(O)O 413